Vibrations of C1=C[C@@H]2C(=C1)C=C[C@@H]2[C@H]1CO1, C10H10O, computed (isolated molecules, harmonic)

Frequencies (harmonic, cm-1): 69, 86, 135, 241, 277, 333, 370, 470, 518, 560, 654, 695, 708, 749, 798, 836, 846, 860, 872, 888, 944, 950, 954, 976, 986, 1011, 1068, 1093, 1105, 1113, 1148, 1160, 1172, 1189, 1223, 1253, 1272, 1286, 1300, 1329, 1363, 1384, 1449, 1533, 1548, 1584, 1647, 3015, 3071, 3108, 3127, 3196, 3203, 3204, 3220, 3223, 3235
Zero-point energy: 452.2 kJ/mol
Entropy at 298.15 K (vibrations below 60 cm^-1 counted as 60): 387.3 J/(mol K)
Rotational constants (GHz): 1.943, 1.034, 0.770